## Electron affinities of radicals, computed (gas phase, 298.15 K, ±0.6 kcal/mol)

radical                     anion                        electron affinity (kcal/mol)
Cc1ccc(C=C(CC[O])C2CC2)cc1  Cc1ccc(C=C(CC[O-])C2CC2)cc1  52.1